Calculated dissociation curves (gas phase, molecules kept rigid in the shapes that they have in contact, zero with the same shapes far apart, from a machine-learned potential, ±0.4 kJ/mol)

**methanethiol (CS) and isobutane (CC(C)C), S···C**

distance (Å),energy (kJ/mol)
3.63,-3.3
3.83,-7.0
4.03,-7.8
4.23,-7.2
4.43,-6.2
4.73,-4.7
5.03,-3.4
5.53,-1.9
6.03,-1.1
7.03,-0.4
8.03,-0.2
10.03,0.0

**CC[C@@H](Br)CN and trimethylamine (CN(C)C), Br···C**

distance (Å),energy (kJ/mol)
3.65,-16.3
3.85,-24.4
4.05,-26.4
4.25,-25.2
4.45,-22.5
4.75,-17.8
5.05,-13.5
5.55,-8.3
6.05,-5.1
7.05,-2.1
8.05,-1.0
10.05,-0.3

**CB(C)CS and acetamide (CC(N)=O), S···H**

distance (Å),energy (kJ/mol)
2.27,-19.5
2.47,-27.7
2.67,-29.6
2.87,-28.4
3.07,-25.6
3.37,-20.7
3.67,-16.1
4.17,-10.1
4.67,-6.3
5.67,-2.5
6.67,-1.1
8.67,-0.3

**fluorine (FF) and fluorine (FF), F···F**

distance (Å),energy (kJ/mol)
2.72,0.4
2.92,-1.3
3.12,-1.6
3.32,-1.5
3.52,-1.2
3.82,-0.8
4.12,-0.5
4.62,-0.2
5.12,0.0
6.12,0.0
7.12,0.0
9.12,0.0

**C#CC1CCC1 and uracil (O=c1cc[nH]c(=O)[nH]1), C···H**

distance (Å),energy (kJ/mol)
1.90,-14.8
2.10,-28.1
2.30,-31.1
2.50,-29.4
2.70,-26.0
3.00,-20.3
3.30,-15.3
3.80,-9.6
4.30,-6.1
5.30,-2.8
6.30,-1.4
8.30,-0.5

**CC(C)CF and dimethyl ether (COC), C···O**

distance (Å),energy (kJ/mol)
2.96,-5.7
3.16,-13.3
3.36,-15.0
3.56,-14.0
3.76,-12.2
4.06,-9.3
4.36,-6.9
4.86,-4.2
5.36,-2.6
6.36,-1.2
7.36,-0.7
9.36,-0.3